Reaction enthalpies from bond strengths (calculated, isolated molecules, 298.15 K, bond dissociation enthalpies in kJ/mol, ±2 kJ/mol)

C#CCCOC(=O)OC + OO (hydrogen peroxide) -> C#CO (hydroxyacetylene) + COC(=O)OCCO: ΔH -177 kJ/mol
  broken: C-C in C#CCCOC(=O)OC 526, O-O in OO (hydrogen peroxide) 210
  formed: C-O in C#CO (hydroxyacetylene) 512, C-O in COC(=O)OCCO 401

C#CCCOC(=O)OCC#CC + OO (hydrogen peroxide) -> CC#CCOO + C#CCCOC(=O)O: ΔH -20 kJ/mol
  broken: O-C in C#CCCOC(=O)OCC#CC 428, O-O in OO (hydrogen peroxide) 210
  formed: O-O in CC#CCOO 189, C-O in C#CCCOC(=O)O 469

C#CCCOC(=O)OC[Si](C)(C)C + ClCl (chlorine) -> C[Si](C)(C)COC(=O)OCCl + C#CCCl (chloromethylacetylene): ΔH -66 kJ/mol
  broken: C-C in C#CCCOC(=O)OC[Si](C)(C)C 330, Cl-Cl in ClCl (chlorine) 242
  formed: C-Cl in C[Si](C)(C)COC(=O)OCCl 347, C-Cl in C#CCCl (chloromethylacetylene) 291

C#CCCOC(=O)OCc1ccc(C)cc1 + C (methane) -> C#CCCOC + Cc1ccc(COC=O)cc1: ΔH 101 kJ/mol
  broken: O-C in C#CCCOC(=O)OCc1ccc(C)cc1 426, C-H in C (methane) 438
  formed: O-C in C#CCCOC 350, C-H in Cc1ccc(COC=O)cc1 413

C=C(C)COC(=O)OCNC(C)=O + Cl (hydrogen chloride) -> CCl (chloromethane) + C=CCOC(=O)OCNC(C)=O: ΔH 47 kJ/mol
  broken: C-C in C=C(C)COC(=O)OCNC(C)=O 427, Cl-H in Cl (hydrogen chloride) 431
  formed: C-Cl in CCl (chloromethane) 350, C-H in C=CCOC(=O)OCNC(C)=O 461

C=C(C)COC(=O)OCS(C)(=O)=O + O (water) -> CO (methanol) + C=CCOC(=O)OCS(C)(=O)=O: ΔH 79 kJ/mol
  broken: C-C in C=C(C)COC(=O)OCS(C)(=O)=O 422, O-H in O (water) 496
  formed: C-O in CO (methanol) 384, C-H in C=CCOC(=O)OCS(C)(=O)=O 455

C=C(C)COC(=O)OCc1ccc(Cl)cc1 + F (hydrogen fluoride) -> C=C(C)CF + O=C(O)OCc1ccc(Cl)cc1: ΔH 15 kJ/mol
  broken: C-O in C=C(C)COC(=O)OCc1ccc(Cl)cc1 321, F-H in F (hydrogen fluoride) 570
  formed: C-F in C=C(C)CF 414, O-H in O=C(O)OCc1ccc(Cl)cc1 462

C=CCCOC(=O)OCC(=C)C + N (ammonia) -> C=CCCOC(=O)OCN + C=CC (propene): ΔH 29 kJ/mol
  broken: C-C in C=CCCOC(=O)OCC(=C)C 412, N-H in N (ammonia) 449
  formed: C-N in C=CCCOC(=O)OCN 382, C-H in C=CC (propene) 450

C=CCCOC(=O)OCCCO + Cl (hydrogen chloride) -> OCCl + C=CCCOC(=O)OCC: ΔH 30 kJ/mol
  broken: C-C in C=CCCOC(=O)OCCCO 379, Cl-H in Cl (hydrogen chloride) 431
  formed: C-Cl in OCCl 348, C-H in C=CCCOC(=O)OCC 432